## Conformers (computed, isolated molecules, atoms numbered as in the SMILES, hydrogens last, from a machine-learned potential, ±0.1 kcal/mol)

### C=C[C@@H](S/C=C\O)c1ccc(F)cc1

conformer	shape	energy above the lowest (kcal/mol)
1	C1-C2-C3-S4 110°; C2-C3-S4-C5 -63°; C3-S4-C5-C6 -100°; C5-C6-O7-H21 -2°; C2-C3-C8-C9 -57°	0.00
2	C1-C2-C3-S4 119°; C2-C3-S4-C5 72°; C3-S4-C5-C6 -103°; C5-C6-O7-H21 0°; C2-C3-C8-C9 171°	0.41
3	C1-C2-C3-S4 109°; C2-C3-S4-C5 178°; C3-S4-C5-C6 103°; C5-C6-O7-H21 1°; C2-C3-C8-C9 120°	0.45
4	C1-C2-C3-S4 -137°; C2-C3-S4-C5 61°; C3-S4-C5-C6 107°; C5-C6-O7-H21 -2°; C2-C3-C8-C9 -53°	0.81

### C1C[C@@H]2CCCN(CCC[C@@H]3CC[C@H]4CCC[C@@H]4N3)C[C@@H]2C1

conformer	shape	energy above the lowest (kcal/mol)
1	C6-N7-C8-C9 80°; N7-C8-C9-C10 81°; C8-C9-C10-C11 -59°; C9-C10-C11-C12 -62°; C10 on C11 equatorial; C15 on C14 equatorial; C17 on C18 equatorial	0.00
2	C6-N7-C8-C9 -64°; N7-C8-C9-C10 -46°; C8-C9-C10-C11 -62°; C9-C10-C11-C12 -78°; C10 on C11 equatorial; C15 on C14 equatorial; C17 on C18 equatorial	0.15
3	C6-N7-C8-C9 -71°; N7-C8-C9-C10 -81°; C8-C9-C10-C11 74°; C9-C10-C11-C12 56°; C10 on C11 equatorial; C15 on C14 equatorial; C17 on C18 equatorial; hydrogen bond N19-H···N7 2.00 Å	1.57
4	C6-N7-C8-C9 -167°; N7-C8-C9-C10 173°; C8-C9-C10-C11 176°; C9-C10-C11-C12 -174°; C10 on C11 equatorial; C15 on C14 equatorial; C17 on C18 equatorial	1.79
5	C6-N7-C8-C9 61°; N7-C8-C9-C10 52°; C8-C9-C10-C11 54°; C9-C10-C11-C12 -180°; C10 on C11 equatorial; C15 on C14 equatorial; C17 on C18 equatorial	1.96

### C1C[C@@H]2CCCN(CCC[C@@H]3CC[C@H]4CCC[C@H]4N3)C[C@@H]2C1

conformer	shape	energy above the lowest (kcal/mol)
1	C6-N7-C8-C9 -67°; N7-C8-C9-C10 -59°; C8-C9-C10-C11 87°; C9-C10-C11-C12 -171°; C10 on C11 equatorial; C15 on C14 equatorial; C17 on C18 axial	0.00
2	C6-N7-C8-C9 163°; N7-C8-C9-C10 -180°; C8-C9-C10-C11 -178°; C9-C10-C11-C12 -172°; C10 on C11 equatorial; C15 on C14 equatorial; C17 on C18 axial	1.13
3	C6-N7-C8-C9 -156°; N7-C8-C9-C10 71°; C8-C9-C10-C11 -176°; C9-C10-C11-C12 70°	3.51
4	C6-N7-C8-C9 -159°; N7-C8-C9-C10 -176°; C8-C9-C10-C11 -60°; C9-C10-C11-C12 -56°	3.64
5	C6-N7-C8-C9 65°; N7-C8-C9-C10 160°; C8-C9-C10-C11 66°; C9-C10-C11-C12 47°; C10 on C11 equatorial; C15 on C14 equatorial; C17 on C18 axial	4.58

### C1C[C@@H]2CCCN(CCC[C@H]3CC[C@@H]4CCC[C@@H]4N3)C[C@@H]2C1

conformer	shape	energy above the lowest (kcal/mol)
1	C6-N7-C8-C9 170°; N7-C8-C9-C10 -68°; C8-C9-C10-C11 82°; C9-C10-C11-C12 154°; hydrogen bond N19-H···N7 2.08 Å	0.00
2	C6-N7-C8-C9 163°; N7-C8-C9-C10 -173°; C8-C9-C10-C11 -175°; C9-C10-C11-C12 177°; C10 on C11 equatorial; C15 on C14 equatorial; C17 on C18 axial	0.62
3	C6-N7-C8-C9 165°; N7-C8-C9-C10 -177°; C8-C9-C10-C11 61°; C9-C10-C11-C12 57°; C10 on C11 equatorial; C15 on C14 equatorial; C17 on C18 axial	1.54
4	C6-N7-C8-C9 165°; N7-C8-C9-C10 -165°; C8-C9-C10-C11 97°; C9-C10-C11-C12 -178°; C10 on C11 equatorial; C15 on C14 equatorial; C17 on C18 axial	2.21
5	C6-N7-C8-C9 -69°; N7-C8-C9-C10 80°; C8-C9-C10-C11 170°; C9-C10-C11-C12 67°; C10 on C11 axial; C15 on C14 axial; C17 on C18 equatorial	2.48

### CC(C)(C)c1ccc(OC(F)(F)F)cc1

conformer	shape	energy above the lowest (kcal/mol)
1	C1-C2-C5-C6 2°; C7-C8-O9-C10 91°; C8-O9-C10-F11 60°	0.00
2	C1-C2-C5-C6 123°; C7-C8-O9-C10 6°; C8-O9-C10-F11 177°	0.51

### CCN1CCN(Cl)CC1

conformer	shape	energy above the lowest (kcal/mol)
1	C1-C2-N3-C4 171°; C2 on N3 equatorial; Cl7 on N6 equatorial	0.00
2	C1-C2-N3-C4 -64°; C2 on N3 equatorial; Cl7 on N6 equatorial	1.20
3	C1-C2-N3-C4 170°; C2 on N3 equatorial; Cl7 on N6 axial	1.54
4	C1-C2-N3-C4 -63°; C2 on N3 equatorial; Cl7 on N6 axial	2.66
5	C1-C2-N3-C4 -167°; C2 on N3 axial; Cl7 on N6 axial	5.24